Tautomers, computed (gas phase, 298.15 K, machine-learned potential, ±0.018 eV)

tautomer A: tautomer B; ΔH (A to B) (eV); ΔG (A to B) (eV)
- S=C1C=NCC(=S)C1: Sc1cncc(S)c1; -1.272; -1.285
- S=C1C=NC=C(S)C1: Sc1cncc(S)c1; -1.115; -1.115
- S=C1C=C(S)C=NC1: Sc1cncc(S)c1; -0.959; -0.958
- S=C1C=NCC(S)=C1: Sc1cncc(S)c1; -0.853; -0.853
- C#CC1C=CN=CC1=O: C#Cc1ccncc1O; -1.300; -1.266
- C#CC1C=CN=CC1=S: C#Cc1ccncc1S; -1.527; -1.518
- C#Cc1c[nH]ccc1=O: C#Cc1cnccc1O; -0.272; -0.257
- C#CC1C=NC=CC1=O: C#Cc1cnccc1O; -1.226; -1.190
- CCC1C=CN=CC1=O: CCc1ccncc1O; -1.003; -0.988
- COc1c[nH]ccc1=N: COc1cnccc1N; -0.734; -0.728
- COC1C=NC=CC1=O: COc1cnccc1O; -1.151; -1.123
- COc1c[nH]ccc1=O: COc1cnccc1O; -0.327; -0.322
- CC1C=CN=CC1=S: Cc1ccncc1S; -1.271; -1.274